**Electron affinities of radicals (calculated, gas phase, 298.15 K, from a machine-learned potential, ±0.5 kcal/mol)**

| radical | anion | electron affinity (kcal/mol) |
| --- | --- | --- |
| CCNC(=O)c1cccc([S])c1 | CCNC(=O)c1cccc([S-])c1 | 60.6 |
| CC[N]C(=O)c1cccc(S)c1 | CC[N-]C(=O)c1cccc(S)c1 | 70.2 |